# Geometry (computed, gas phase, Å, at the energy minimum)

## CC/C=C/C=C\C=C/Oc1ccccc1, C14H16O

31
CC/C=C/C=C\C=C/Oc1ccccc1
C -0.0595 -0.9178 0.6430
H -5.3839 0.2613 2.3337
C 3.2560 0.7224 -1.2059
C -0.0992 -0.2396 -0.6347
C 4.1232 2.8965 -1.7303
H -5.0699 -1.1678 0.2968
H 6.5967 0.5880 -1.6826
C 4.5341 0.1808 -1.2979
H -6.8263 -0.7120 2.0309
C 3.0408 2.0798 -1.4124
C 5.6038 1.0080 -1.6074
C -3.5400 -1.7035 1.6682
C -2.5209 -1.2486 0.9240
C 0.9903 0.1543 -1.3068
H 0.9438 0.6715 -2.2563
C 5.4035 2.3685 -1.8291
C -1.1346 -1.3574 1.3321
H -0.9607 -1.8423 2.2858
O 2.2479 -0.1435 -0.8614
H 0.9224 -1.0740 1.0691
H 6.2385 3.0088 -2.0725
H -2.7452 -0.7815 -0.0286
H -5.6957 -1.1765 3.3011
H 3.9582 3.9526 -1.8899
H 4.6665 -0.8781 -1.1304
H -1.0487 -0.0282 -1.1043
H 2.0502 2.4974 -1.3058
C -5.7715 -0.7559 2.2985
C -4.9831 -1.5970 1.2961
H -3.3168 -2.1679 2.6255
H -5.4198 -2.5982 1.2516

Rotational constants (GHz): 2.571, 0.151, 0.146

## CC/C=C/C=C/C=C\P(C)C, C10H17P

28
CC/C=C/C=C/C=C\P(C)C
C -1.6788 -3.7591 2.4462
H 0.2189 -2.8750 4.4373
C 0.1048 2.4263 -2.4525
H -1.2947 0.9008 2.0808
H 1.1278 -4.0940 3.5213
H 2.6057 3.2860 -3.3266
C -0.3728 1.1882 -0.3829
P -0.2107 -2.7369 2.0178
H 0.5611 0.3973 -2.1721
H 1.6696 -2.4139 3.5241
H 0.9775 1.5951 -4.1993
C 1.7564 3.5929 -3.9353
H -0.1847 2.8729 -4.5068
H -2.4693 -3.5827 1.7186
H 2.0960 3.7114 -4.9631
C 0.7914 -3.0573 3.5264
H -1.3061 -1.0190 3.4758
H -2.0556 -3.5280 3.4440
H 0.0889 -0.8451 -0.0790
C 0.6291 2.5661 -3.8445
C -0.8735 -1.1115 2.4818
H 1.4235 4.5669 -3.5766
C -0.8684 -0.0196 1.6919
C -0.3424 0.0544 0.3452
C 0.1371 1.2950 -1.7326
H -1.4064 -4.8136 2.4057
H -0.8062 2.0837 0.0529
H -0.3184 3.3189 -1.9987

Rotational constants (GHz): 2.791, 0.235, 0.233

## CC/C=C/C=C/C=C/c1ccc(Cl)cc1, C14H15Cl

30
CC/C=C/C=C/C=C/c1ccc(Cl)cc1
C -2.0670 3.9826 0.8751
H 1.7621 -1.4125 -2.4929
C 0.6120 -1.3356 -0.6578
H 4.4898 -3.7922 -1.5458
C 0.2632 -0.0343 -0.7241
C 3.8745 -4.5884 -1.9623
H 0.2733 -1.9279 0.1869
H -0.5611 2.4942 -0.6624
H -3.1104 5.7532 1.5188
H -1.7336 4.4296 -0.0521
H 0.5988 0.5611 -1.5675
H -3.2589 2.4171 4.1878
H 1.4113 -3.8863 -0.7342
H 2.8554 -3.3373 -3.4005
C -0.5426 0.6262 0.2723
C -2.9236 2.8467 3.2555
C -1.7096 2.6613 1.1617
H 2.0267 -4.8380 -3.0259
H -1.8864 1.0968 2.6360
C 1.4199 -2.0070 -1.6512
C 1.7573 -3.3038 -1.5842
C -0.8969 1.9237 0.1977
H 3.6317 -5.2793 -1.1549
C 2.6024 -4.0189 -2.5872
C -2.8403 4.7338 1.7505
H 4.4655 -5.1287 -2.7003
C -2.1516 2.1105 2.3719
H -0.8696 0.0186 1.1091
Cl -4.2273 5.0778 4.0423
C -3.2647 4.1570 2.9378

Rotational constants (GHz): 3.081, 0.109, 0.106

## CC/C=C/C=C\C=C/c1ccc(Cl)cc1, C14H15Cl

30
CC/C=C/C=C\C=C/c1ccc(Cl)cc1
C -2.7707 -1.0628 -0.6119
C 3.1174 1.7111 0.9939
C -4.7929 -1.5099 -1.8842
H -2.0776 -2.7470 -3.4934
C -2.0317 -1.7121 -1.6066
H 5.7857 1.3293 3.1494
H -2.7389 -0.5984 1.5023
H -5.8644 -1.4420 -1.9991
H -0.9644 -1.8305 -1.4871
H 3.6042 1.9759 0.0585
C 3.9051 1.9298 2.2442
H 1.6839 1.2613 -1.1945
C -4.0286 -2.1283 -2.8649
H 4.1339 2.9940 2.3449
C -0.0958 0.4919 -0.4128
H 5.8311 1.4172 1.3900
C -4.1600 -0.9910 -0.7638
C 1.1544 0.9905 -0.2879
H 1.3990 0.9230 1.8828
C -2.1531 -0.5005 0.5957
C 1.8782 1.1981 0.9501
Cl -4.8073 -2.7845 -4.2649
H -0.6669 0.4568 1.6780
H 3.2987 1.6527 3.1080
C 5.2122 1.1397 2.2433
C -0.9673 0.1354 0.6890
C -2.6517 -2.2414 -2.7313
H -0.4968 0.3827 -1.4118
H -4.7516 -0.5113 0.0048
H 5.0158 0.0705 2.1793

Rotational constants (GHz): 1.874, 0.137, 0.130

## CC/C=C/C=C/C=C\c1ccc(F)cc1, C14H15F

30
CC/C=C/C=C/C=C\c1ccc(F)cc1
H -0.4914 0.9726 -2.4951
C -0.0898 -4.6035 2.2367
C -0.0030 2.1671 -0.7526
H 2.5429 -2.5008 2.6069
C -0.3656 -2.7766 -1.0413
H 0.2517 2.1094 0.3016
C -0.2445 0.9170 -1.4391
H -0.9276 6.5059 -0.1856
C -1.1161 5.5385 -0.6486
C -0.4601 -1.5266 -1.5386
C 0.1440 4.6746 -0.6522
H -1.9168 5.0449 -0.0997
H -0.7078 -3.5910 -1.6691
C 1.6806 -2.9553 2.1425
H 0.4754 4.4917 0.3709
C 1.2397 -2.5646 0.8837
F 1.4188 -4.3441 4.0178
C 0.9991 -3.9628 2.7996
C -0.5124 -4.2035 0.9762
H 1.7839 -1.8016 0.3456
H -0.5860 -5.3954 2.7774
H 0.9472 5.2191 -1.1552
C 0.1265 -3.1665 0.2875
H -0.3392 3.4133 -2.3979
C -0.0768 3.3690 -1.3440
H -0.8263 -1.4212 -2.5539
H -1.4678 5.7144 -1.6652
H 0.0606 -0.3368 0.2136
H -1.3604 -4.6969 0.5204
C -0.1789 -0.2906 -0.8421

Rotational constants (GHz): 1.193, 0.181, 0.164

## CC/C=C/C=C\C=C/c1ccc(F)cc1, C14H15F

30
CC/C=C/C=C\C=C/c1ccc(F)cc1
C 0.4433 4.8305 3.1170
H -0.1159 -5.5138 -3.1897
C 0.5174 -3.8293 -1.9926
C 0.5035 2.2773 0.6227
C 1.1510 -1.8883 -0.5955
H 1.0973 5.4608 3.7177
H 2.1412 -2.3048 -0.4504
C -0.2068 0.2071 -0.5861
C -2.1198 -3.7272 -1.1194
F -2.6014 -5.5649 -2.4994
H -0.4600 5.3985 2.8947
C 0.1387 -2.8340 -1.0847
C -0.3996 -4.7495 -2.4819
H -3.1444 -3.7213 -0.7787
H -0.6849 3.9999 0.6456
H 2.0449 3.8316 2.0653
C -0.4004 1.4836 -0.1856
C -1.1894 -2.8102 -0.6454
H -1.4916 -2.0854 0.0968
H 0.1557 3.9667 3.7148
C 1.1368 4.3884 1.8298
C 0.2460 3.5458 0.9761
H 1.4437 5.2752 1.2693
H -1.3208 1.9736 -0.4823
H 1.5453 -3.8758 -2.3269
H 1.8503 -0.0464 0.0486
C -1.7070 -4.6755 -2.0367
H 1.4263 1.8230 0.9647
H -0.9865 -0.2605 -1.1730
C 0.9872 -0.5753 -0.3345

Rotational constants (GHz): 2.131, 0.162, 0.155